Calculated electron affinities of radicals (gas phase, 298.15 K, machine-learned potential, ±0.5 kcal/mol):

{"radical": "[C]#CCCC(N)(C#N)[Si](C)(C)C", "anion": "[C-]#CCCC(N)(C#N)[Si](C)(C)C", "electron_affinity_kcal_per_mol": 77.9}
{"radical": "C#CCCC([NH])(C#N)[Si](C)(C)C", "anion": "C#CCCC([NH-])(C#N)[Si](C)(C)C", "electron_affinity_kcal_per_mol": 40.7}
{"radical": "[C]#Cc1ccc(SC)s1", "anion": "[C-]#Cc1ccc(SC)s1", "electron_affinity_kcal_per_mol": 72.1}